Computed electron affinities of radicals (isolated molecules, 298.15 K, from a machine-learned potential, ±0.6 kcal/mol)

radical: anion; electron affinity (kcal/mol)
[O]CNCc1cnno1: [O-]CNCc1cnno1; 60.3
OC[N]Cc1cnno1: OC[N-]Cc1cnno1; 47.0
[O]CNNc1c[nH]nc1C(F)(F)F: [O-]CNNc1c[nH]nc1C(F)(F)F; 61.4
OC[N]Nc1c[nH]nc1C(F)(F)F: OC[N-]Nc1c[nH]nc1C(F)(F)F; 28.5
OCN[N]c1c[nH]nc1C(F)(F)F: OCN[N-]c1c[nH]nc1C(F)(F)F; 35.3
OCNNC1=C[N]N=C1C(F)(F)F: OCNNc1c[n-]nc1C(F)(F)F; 70.7
[O]CNc1cnco1: [O-]CNc1cnco1; 59.9
OC[N]c1cnco1: OC[N-]c1cnco1; 43.6
[O]COB(O)c1cnc2onnc2c1: [O-]COB(O)c1cnc2onnc2c1; 84.4
[O]B(OCO)c1cnc2onnc2c1: [O-]B(OCO)c1cnc2onnc2c1; 93.8
[O]COCN(CNO)c1nnsn1: [O-]COCN(CNO)c1nnsn1; 76.8
[O]NCN(COCO)c1nnsn1: [O-]NCN(COCO)c1nnsn1; 29.4
[O]COCc1cccc2nnccc12: [O-]COCc1cccc2nnccc12; 68.8